# Calculated bond dissociation enthalpies (isolated molecules, 298.15 K, ±0.5 kcal/mol)

## OCc1ccc(Br)s1

bond: radicals formed; bond dissociation enthalpy (kcal/mol)
C-O: hydroxyl radical ([OH]) + [CH2]c1ccc(Br)s1; 78.2
C-C: [CH2]O + Brc1cc[c]s1; 104.2
C-Br: OCc1cc[c]s1 + bromine atom ([Br]); 83.5
O-H: [O]Cc1ccc(Br)s1 + hydrogen atom ([H]); 106.4
C-H: O[CH]c1ccc(Br)s1 + hydrogen atom ([H]); 81.7
C-H: OCc1[c]cc(Br)s1 + hydrogen atom ([H]); 115.3
C-H: OCc1c[c]c(Br)s1 + hydrogen atom ([H]); 116.9

## OCc1ccc(CCl)s1

C-O: hydroxyl radical ([OH]) + [CH2]c1ccc(CCl)s1; 78.2
C-C: [CH2]O + ClCc1cc[c]s1; 104.2
C-C: OCc1cc[c]s1 + [CH2]Cl; 104.9
C-Cl: [CH2]c1ccc(CO)s1 + chlorine atom ([Cl]); 68.0
O-H: [O]Cc1ccc(CCl)s1 + hydrogen atom ([H]); 106.3
C-H: O[CH]c1ccc(CCl)s1 + hydrogen atom ([H]); 82.1
C-H: OCc1[c]cc(CCl)s1 + hydrogen atom ([H]); 115.6
C-H: OCc1c[c]c(CCl)s1 + hydrogen atom ([H]); 115.7
C-H: OCc1ccc([CH]Cl)s1 + hydrogen atom ([H]); 83.8